Conformers, calculated (isolated molecules, atoms numbered as in the SMILES, hydrogens last, from a machine-learned potential, ±0.4 kJ/mol)

O=C[C@H](/C=C\C(F)(F)F)C1CCC1:

conformer	shape	relative energy (kJ/mol)
1	O1-C2-C3-C4 112°; C2-C3-C4-C5 103°; C4-C5-C6-F7 -173°; C2-C3-C10-C11 -69°	0.00
2	O1-C2-C3-C4 12°; C2-C3-C4-C5 124°; C4-C5-C6-F7 -178°; C2-C3-C10-C11 -65°	0.79
3	O1-C2-C3-C4 8°; C2-C3-C4-C5 137°; C4-C5-C6-F7 131°; C2-C3-C10-C11 -65°	2.66
4	O1-C2-C3-C4 26°; C2-C3-C4-C5 139°; C4-C5-C6-F7 52°; C2-C3-C10-C11 61°	4.69
5	O1-C2-C3-C4 12°; C2-C3-C4-C5 134°; C4-C5-C6-F7 -106°; C2-C3-C10-C11 173°	8.15

O=C[C@H](/C=C\C(F)(F)F)CCO:

conformer	shape	relative energy (kJ/mol)
1	O1-C2-C3-C4 70°; C2-C3-C4-C5 124°; C4-C5-C6-F7 -62°; C2-C3-C10-C11 -72°; C3-C10-C11-O12 51°	0.00
2	O1-C2-C3-C4 110°; C2-C3-C4-C5 99°; C4-C5-C6-F7 -173°; C2-C3-C10-C11 -69°; C3-C10-C11-O12 -59°	1.00
3	O1-C2-C3-C4 9°; C2-C3-C4-C5 133°; C4-C5-C6-F7 140°; C2-C3-C10-C11 -164°; C3-C10-C11-O12 68°	2.03
4	O1-C2-C3-C4 49°; C2-C3-C4-C5 138°; C4-C5-C6-F7 50°; C2-C3-C10-C11 -75°; C3-C10-C11-O12 57°	2.74

O=C[C@H](/C=C/C(F)(F)F)Oc1ccccc1:

conformer	shape	relative energy (kJ/mol)
1	O1-C2-C3-C4 -81°; C2-C3-C4-C5 -117°; C4-C5-C6-F7 -120°; C2-C3-O10-C11 -70°; C3-O10-C11-C12 -180°	0.00
2	O1-C2-C3-C4 -64°; C2-C3-C4-C5 -118°; C4-C5-C6-F7 120°; C2-C3-O10-C11 -155°; C3-O10-C11-C12 170°	1.10
3	O1-C2-C3-C4 -83°; C2-C3-C4-C5 36°; C4-C5-C6-F7 -121°; C2-C3-O10-C11 -71°; C3-O10-C11-C12 -180°	5.90
4	O1-C2-C3-C4 -89°; C2-C3-C4-C5 103°; C4-C5-C6-F7 -120°; C2-C3-O10-C11 -69°; C3-O10-C11-C12 0°	6.89
5	O1-C2-C3-C4 -58°; C2-C3-C4-C5 86°; C4-C5-C6-F7 1°; C2-C3-O10-C11 -164°; C3-O10-C11-C12 -3°	7.46

O=C[C@H](/C=C\C(F)(F)F)Oc1ccccc1:

conformer	shape	relative energy (kJ/mol)
1	O1-C2-C3-C4 -36°; C2-C3-C4-C5 82°; C4-C5-C6-F7 -1°; C2-C3-O10-C11 -165°; C3-O10-C11-C12 2°	0.00
2	O1-C2-C3-C4 -32°; C2-C3-C4-C5 93°; C4-C5-C6-F7 -24°; C2-C3-O10-C11 -161°; C3-O10-C11-C12 -1°	0.47
3	O1-C2-C3-C4 -84°; C2-C3-C4-C5 90°; C4-C5-C6-F7 -113°; C2-C3-O10-C11 -72°; C3-O10-C11-C12 1°	4.00
4	O1-C2-C3-C4 -95°; C2-C3-C4-C5 96°; C4-C5-C6-F7 108°; C2-C3-O10-C11 -71°; C3-O10-C11-C12 -1°	4.40
5	O1-C2-C3-C4 -97°; C2-C3-C4-C5 109°; C4-C5-C6-F7 -179°; C2-C3-O10-C11 -71°; C3-O10-C11-C12 -1°	4.43

O=C[C@H](/C=C/C(F)(F)F)c1ccc(Cl)cc1:

conformer	shape	relative energy (kJ/mol)
1	O1-C2-C3-C4 3°; C2-C3-C4-C5 -134°; C4-C5-C6-F7 2°; C2-C3-C10-C11 -125°	0.00
2	O1-C2-C3-C4 9°; C2-C3-C4-C5 125°; C4-C5-C6-F7 1°; C2-C3-C10-C11 -129°	2.60
3	O1-C2-C3-C4 -114°; C2-C3-C4-C5 16°; C4-C5-C6-F7 120°; C2-C3-C10-C11 -93°	4.44

O=C[C@H](/C=C\C(F)(F)F)c1ccc(Cl)cc1:

conformer	shape	relative energy (kJ/mol)
1	O1-C2-C3-C4 9°; C2-C3-C4-C5 131°; C4-C5-C6-F7 -62°; C2-C3-C10-C11 -128°	0.00
2	O1-C2-C3-C4 8°; C2-C3-C4-C5 127°; C4-C5-C6-F7 -61°; C2-C3-C10-C11 -132°	0.04
3	O1-C2-C3-C4 9°; C2-C3-C4-C5 145°; C4-C5-C6-F7 13°; C2-C3-C10-C11 -123°	2.36
4	O1-C2-C3-C4 108°; C2-C3-C4-C5 104°; C4-C5-C6-F7 60°; C2-C3-C10-C11 141°	11.06